Computed positions (bohr) and forces (hartree/bohr, ±0.00018), a distorted molecule. Atoms in the order of the SMILES, hydrogens last

NC[C@H]1CC[C@H]1C=O:

Energy above the relaxed shape: 0.3132 hartree

Positions:
N1 2.611 -3.475 1.592
C2 0.756 -3.575 -0.101
C3 0.431 -0.219 -1.390
C4 -1.479 1.072 -2.819
C5 -1.043 3.713 -1.262
C6 0.719 1.827 0.606
C7 -1.614 1.381 3.303
O8 -3.761 1.311 3.604
H9 2.133 -5.187 2.177
H10 3.809 -3.919 0.748
H11 -1.082 -2.982 0.671
H12 0.494 -4.176 -1.762
H13 2.483 -0.312 -1.858
H14 -1.079 0.933 -4.996
H15 -3.005 -0.301 -2.530
H16 0.392 4.803 -2.300
H17 -2.746 4.298 -0.792
H18 2.249 2.634 1.690
H19 -0.435 0.391 4.681

Forces:
N1 -0.2003 0.0536 0.1895
C2 -0.1429 0.1820 0.0401
C3 0.1317 -0.0363 0.0696
C4 0.0006 -0.0062 -0.0646
C5 0.1093 -0.1042 -0.0429
C6 -0.1296 0.0424 0.0372
C7 0.1350 -0.0393 -0.0330
O8 -0.0950 0.0206 -0.0114
H9 0.0082 -0.0244 0.0527
H10 0.2973 -0.0771 -0.1761
H11 -0.0015 -0.0315 0.0092
H12 0.0047 -0.0762 -0.1239
H13 -0.0118 0.0050 -0.0297
H14 -0.0107 0.0127 0.0381
H15 -0.0258 0.0276 0.0018
H16 -0.0222 0.0075 0.0001
H17 -0.0689 0.0470 0.0355
H18 0.0102 -0.0081 -0.0081
H19 0.0116 0.0049 0.0159